## Computed reaction enthalpies from bond strengths (isolated molecules, 298.15 K, bond dissociation enthalpies in kJ/mol, ±2 kJ/mol)

COC(=O)c1cc([N+](=O)[O-])no1 + N (ammonia) -> CN (methylamine) + O=C(O)c1cc([N+](=O)[O-])no1: ΔH 9 kJ/mol
  broken: C-O in COC(=O)c1cc([N+](=O)[O-])no1 385, N-H in N (ammonia) 449
  formed: C-N in CN (methylamine) 352, O-H in O=C(O)c1cc([N+](=O)[O-])no1 473